Reaction thermochemistry (calculated, isolated molecules, 298.15 K, from a machine-learned potential, ±0.7 kcal/mol)

reaction: ΔH (kcal/mol); Gibbs energy of reaction (kcal/mol)
CC(=O)CC=CC=COC(F)(F)F + Br = CC(=O)CC(Br)CC=COC(F)(F)F: -14.4; -2.8
CC(=O)CC=CC=COC(F)(F)F + ClCl = O=C(CCl)CC=CC=COC(F)(F)F + Cl: -24.2; -22.9
COCOCSC + OO = COCOCS(C)=O + O: -49.7; -48.0
COCOCSC + ClCl = COCOCSCCl + Cl: -27.6; -26.8